Bond dissociation enthalpy by substituent, computed (isolated molecules, 298.15 K, ±0.5 kcal/mol)

substituent,molecule,product,bond dissociation enthalpy (kcal/mol)
dimethylamino,COCC(O)(C#N)CN(C)C,COCC([O])(C#N)CN(C)C + [H],105.0
H,COCC(C)(O)C#N,COCC(C)([O])C#N + [H],108.9
cyanomethyl,COCC(O)(C#N)CCC#N,COCC([O])(C#N)CCC#N + [H],109.5
aminomethyl,COCC(O)(C#N)CCN,COCC([O])(C#N)CCN + [H],110.2
vinyl,C=CCC(O)(C#N)COC,C=CCC([O])(C#N)COC + [H],110.2